Deprotonation enthalpies (computed, gas phase, 298.15 K, from a machine-learned potential, ±0.6 kcal/mol)

C#Cc1ccc2c(C)c[nH]c2c1:

ion formed: atom; deprotonation enthalpy (kcal/mol)
C#Cc1ccc2c(C)c[n-]c2c1: N; 345.2
[C-]#Cc1ccc2c(C)c[nH]c2c1: C; 373.7

C#Cc1ccc2c(C=O)c[nH]c2c1:

C#Cc1ccc2c(C=O)c[n-]c2c1: N; 329.9
[C-]#Cc1ccc2c(C=O)c[nH]c2c1: C; 368.7

C#Cc1ccc2c(CO)c[nH]c2c1:

C#Cc1ccc2c(CO)c[n-]c2c1: N; 339.1
C#Cc1ccc2c(C[O-])c[nH]c2c1: O; 369.4
[C-]#Cc1ccc2c(CO)c[nH]c2c1: C; 371.1

C#Cc1ccc2c(N)c[nH]c2c1:

C#Cc1ccc2c(N)c[n-]c2c1: N; 345.6
C#Cc1ccc2c([NH-])c[nH]c2c1: N; 368.7
[C-]#Cc1ccc2c(N)c[nH]c2c1: C; 373.6

C#Cc1ccc2c(NC(C)=O)c[nH]c2c1:

C#Cc1ccc2c(NC(C)=O)c[n-]c2c1: N; 336.1
C#Cc1ccc2c([N-]C(C)=O)c[nH]c2c1: N; 345.8
C#Cc1ccc2c(NC([CH2-])=O)c[nH]c2c1: C; 368.3
[C-]#Cc1ccc2c(NC(C)=O)c[nH]c2c1: C; 370.1

C#Cc1ccc2c(O)c[nH]c2c1:

C#Cc1ccc2c([O-])c[nH]c2c1: O; 348.1